## Reaction energies, calculated (isolated molecules, 298.15 K, ±0.7 kcal/mol)

reaction: type, ΔH (kcal/mol)
- c1nncc2cnncc12 + ClCl = Clc1nncc2cnncc12 + Cl: chlorination of the aromatic ring, -28.8
- c1nncc2cnncc12 + O[N+](=O)[O-] = O=[N+]([O-])c1nncc2cnncc12 + O: nitration of the aromatic ring with nitric acid, -21.7